Geometry, calculated (isolated molecules, Å, at the energy minimum):

33
C10H18O4S
H 1.53 -0.16 2.21
H -3.40 -0.95 -0.60
C 0.96 0.23 1.35
C 0.86 2.36 2.30
H -1.77 0.35 0.52
H 3.39 1.51 1.53
C -1.41 -0.47 -0.09
H 0.31 -1.40 -2.02
H 3.36 2.22 -0.07
H 1.22 3.35 0.44
C -2.15 -2.50 -1.41
H 0.12 3.09 2.62
S -0.10 -1.18 0.95
C 1.80 2.93 1.26
O -0.73 -1.61 2.17
H 1.41 2.02 3.18
H -2.73 -2.00 0.63
H 2.53 -0.19 -0.04
H -3.01 -3.13 -1.63
O 0.11 1.27 1.77
C 2.73 1.84 0.73
H 1.30 0.94 -0.63
C -0.57 -0.82 -2.32
C -2.51 -1.50 -0.31
H -2.56 -1.14 -3.04
H 2.38 3.75 1.70
O 0.71 -2.10 0.20
O -0.90 0.10 -1.26
H -1.34 -3.14 -1.08
C 1.90 0.65 0.24
C -1.72 -1.73 -2.66
H -0.30 -0.17 -3.15
H -1.41 -2.41 -3.45
SMILES: O=S(=O)([C@@H]1CCCCO1)[C@H]1CCCCO1